Geometry (computed, gas phase, Å, at the energy minimum)

22
C7H10F3NO
F 1.446 1.146 1.630
H -0.886 1.637 -0.581
H 1.813 0.246 -0.700
H 0.961 -1.284 -2.202
C 0.048 -1.272 1.029
H -1.050 -2.027 -1.218
F 0.811 2.971 0.685
H -1.774 -0.203 0.656
H -0.852 -0.576 2.738
C -0.127 0.986 -0.143
H 0.369 -1.763 2.962
C 0.265 -0.466 -2.043
C -0.968 -0.944 -1.244
F -0.538 1.905 1.988
N -0.283 -1.305 2.349
O 0.942 -1.951 0.562
H 1.218 1.509 -1.778
C 0.927 0.638 -1.196
H -1.883 -0.546 -1.683
C -0.813 -0.359 0.167
C 0.408 1.746 1.040
H -0.036 -0.088 -3.019
SMILES: NC(=O)[C@@H]1CCC[C@@H]1C(F)(F)F

22
C7H10F3NO
C -1.741 0.311 -0.114
F 1.131 0.523 -2.474
H -1.528 -1.058 1.547
C -0.142 0.584 1.635
O 1.238 -1.849 1.584
H -2.303 0.464 1.996
F -0.012 2.145 -1.637
H 1.398 0.944 0.130
H -1.967 1.369 -0.252
C -1.534 0.019 1.369
H 2.797 -2.313 -0.303
C 1.432 -1.125 0.628
H 2.420 -0.860 -1.168
C 0.674 0.177 0.404
C -0.065 0.841 -1.934
H 0.307 0.206 2.549
H -2.540 -0.267 -0.571
C -0.373 -0.012 -0.736
H -0.359 -1.041 -1.096
N 2.335 -1.423 -0.342
F -0.976 0.692 -2.900
H -0.192 1.673 1.687
SMILES: NC(=O)[C@@H]1CCC[C@H]1C(F)(F)F